Calculated tautomers (gas phase, 298.15 K, ±2 kJ/mol)

tautomer A	tautomer B	ΔH (A to B) (kJ/mol)	ΔG (A to B) (kJ/mol)
C=C(O)OC1C=CCC=C1	CC(=O)OC1C=CCC=C1	-110.7	-114.0
CC(C)C1C=CC(C(=N)O)C=C1	CC(C)C1C=CC(C(N)=O)C=C1	-48.4	-49.6
CC(C)C1C=CC(=C(N)O)C=C1	CC(C)C1C=CC(C(N)=O)C=C1	-60.0	-59.1
CCC1C=CC(=C(O)O)C=C1	CCC1C=CC(C(=O)O)C=C1	-63.5	-61.6
COC(O)=C1C=CC(Oc2ccccc2)C=C1	COC(=O)C1C=CC(Oc2ccccc2)C=C1	-67.8	-66.7